Calculated vibrations (isolated molecules, harmonic)

CC(=O)Nc1nccc(O)n1, C6H7N3O2:

Harmonic vibrations (cm^-1): 44, 74, 161, 190, 204, 237, 300, 389, 449, 454, 552, 562, 565, 571, 701, 704, 721, 803, 818, 832, 884, 999, 1007, 1022, 1057, 1067, 1112, 1212, 1267, 1322, 1342, 1396, 1404, 1419, 1460, 1481, 1508, 1553, 1637, 1665, 1767, 3072, 3151, 3179, 3187, 3244, 3607, 3779
Zero-point energy: 86.0 kcal/mol
Entropy at 298.15 K (vibrations below 60 cm^-1 counted as 60): 404.9 J/(mol K)
Rotational constants (GHz): 2.821, 0.655, 0.533

Cc1nnnn1/C(=N/O)NC(=O)CN, C5H9N7O2:

Harmonic vibrations (cm^-1): 2, 52, 78, 106, 130, 160, 196, 208, 238, 257, 276, 304, 350, 352, 429, 484, 544, 551, 614, 645, 685, 703, 722, 727, 787, 839, 902, 949, 969, 1004, 1022, 1042, 1075, 1105, 1116, 1137, 1183, 1191, 1260, 1328, 1336, 1339, 1394, 1423, 1449, 1480, 1483, 1499, 1549, 1556, 1568, 1673, 1692, 1746, 3057, 3070, 3109, 3145, 3171, 3358, 3453, 3539, 3629
Zero-point energy: 109.3 kcal/mol
Entropy at 298.15 K (vibrations below 60 cm^-1 counted as 60): 479.1 J/(mol K)
Rotational constants (GHz): 1.098, 0.507, 0.357

Cc1nnnn1/C(=N\O)NC(=O)CN, C5H9N7O2:

Harmonic vibrations (cm^-1): 32, 35, 64, 81, 105, 113, 151, 178, 227, 242, 259, 307, 315, 348, 402, 434, 516, 546, 575, 601, 627, 655, 679, 719, 730, 791, 871, 948, 964, 997, 1017, 1034, 1078, 1097, 1100, 1139, 1180, 1187, 1227, 1326, 1333, 1360, 1398, 1410, 1422, 1465, 1480, 1491, 1513, 1517, 1583, 1669, 1718, 1777, 3052, 3060, 3107, 3136, 3170, 3529, 3579, 3616, 3836
Zero-point energy: 108.8 kcal/mol
Entropy at 298.15 K (vibrations below 60 cm^-1 counted as 60): 495.0 J/(mol K)
Rotational constants (GHz): 1.076, 0.518, 0.446